**Enthalpies of isomers of C11H15N3O2S2, computed (isolated molecules, 298.15 K, ±1.2 kJ/mol)**

| isomer | enthalpy above the lowest of these (kJ/mol) |
| --- | --- |
| CCO[C@@H]1OCCC[C@@H]1SCc1nsnc1C#N | 0 |
| CCO[C@@H]1OCCC[C@H]1SCc1nsnc1C#N | 0 |